Computed acidities (isolated molecules, 298.15 K, from a machine-learned potential, ±0.5 kcal/mol):

CC(C)(C)CC(=O)C=CCN

| ion formed | atom | deprotonation enthalpy (kcal/mol) |
| --- | --- | --- |
| CC(C)(C)[CH-]C(=O)C=CCN | C | 357.3 |

CC(C)CC(=O)C=CCCO

| ion formed | atom | deprotonation enthalpy (kcal/mol) |
| --- | --- | --- |
| CC(C)[CH-]C(=O)C=CCCO | C | 349.8 |
| CC(C)CC(=O)C=CCC[O-] | O | 364.3 |

CC(C)CC(=O)C=CCF

| ion formed | atom | deprotonation enthalpy (kcal/mol) |
| --- | --- | --- |
| CC(C)[CH-]C(=O)C=CCF | C | 355.6 |

CC(C)CC(=O)C=Cc1ccc(C#N)cc1

| ion formed | atom | deprotonation enthalpy (kcal/mol) |
| --- | --- | --- |
| CC(C)[CH-]C(=O)C=Cc1ccc(C#N)cc1 | C | 348.0 |

CC=CC(=O)CBr

| ion formed | atom | deprotonation enthalpy (kcal/mol) |
| --- | --- | --- |
| CC=CC(=O)[CH-]Br | C | 355.6 |

CC=CC(=O)CCC#N

| ion formed | atom | deprotonation enthalpy (kcal/mol) |
| --- | --- | --- |
| CC=CC(=O)[CH-]CC#N | C | 351.3 |
| CC=CC(=O)C[CH-]C#N | C | 364.6 |